Isomers, computed (gas phase, 298.15 K)

C13H15NO3 (±1.1 kJ/mol):

isomer	relative enthalpy (kJ/mol)
COc1ccc([C@H]2C(=O)N[C@H]2CC(C)=O)cc1	0.0
COc1ccc([C@H]2C(=O)N[C@@H]2CC(C)=O)cc1	3.3

C8H15BrN2O (±0.9 kJ/mol):

isomer	relative enthalpy (kJ/mol)
CC(C)[C@]12CCN[C@@]1(Br)[C@@H]2NO	4.5
CC(C)[C@]12CCN[C@@]1(Br)[C@H]2NO	0.0

C13H15FN4O2 (±1.3 kJ/mol):

isomer	relative enthalpy (kJ/mol)
Cc1onc(F)c1C[C@H]1CC[C@@H]1CC(=O)c1cnn[nH]1	0.0
Cc1onc(F)c1C[C@H]1CC[C@H]1CC(=O)c1cnn[nH]1	6.5

C11H7BrN2O2 (±3 kJ/mol):

isomer	relative enthalpy (kJ/mol)
N#Cc1ccc([C@H]2C(=O)NC(=O)[C@@H]2Br)cc1	0.0
O=[N+]([O-])c1ccc(-c2cccnc2Br)cc1	324.9

C6H10O3S (±1.9 kJ/mol):

isomer	relative enthalpy (kJ/mol)
CS[C@H](O)/C=C/C(=O)CO	70.7
CS[C@H](O)CC(=O)CC=O	37.8
CC(=O)CC(=O)C[C@H](O)S	0.0
CSC(=O)/C=C\[C@H](O)CO	44.3
C#C[C@H](O)[C@H](O)C[S@@](C)=O	234.5
CO[C@H](O)/C=C/C(=O)SC	65.5
COCC(=O)/C=C/[C@H](O)S	126.0
O=C(S)/C=C/[C@H](O)CCO	46.6

C4H5NO2 (±0.7 kJ/mol):

isomer	relative enthalpy (kJ/mol)
N=C/C=C\C(=O)O	12.7
N=C/C=C/C(=O)O	0.0

C6H8F3NO3 (±1 kJ/mol):

isomer	relative enthalpy (kJ/mol)
C[C@H]1[C@H](CO)[C@]1([N+](=O)[O-])C(F)(F)F	7.4
C[C@H]1[C@H](CO)[C@@]1([N+](=O)[O-])C(F)(F)F	0.0
C[C@H]1[C@@H](CO)[C@@]1([N+](=O)[O-])C(F)(F)F	9.5
C[C@H]1[C@@H](CO)[C@]1([N+](=O)[O-])C(F)(F)F	0.8

C13H23N3O4S (±1.3 kJ/mol):

isomer	relative enthalpy (kJ/mol)
C=CN[C@H](S)[C@H](OC(=O)O)[C@H](C)[C@H]1CCN[C@@H]1C/C=N/O	6.3
C=CN[C@H](S)[C@H](OC(=O)O)[C@H](C)[C@@H]1CCN[C@H]1C/C=N\O	0.0
C=CN[C@H](S)[C@H](OC(=O)O)[C@H](C)[C@@H]1CCN[C@@H]1C/C=N\O	9.9
C=CN[C@H](S)[C@H](OC(=O)O)[C@@H](C)[C@H]1CCN[C@H]1C/C=N/O	17.5